A relaxed molecule, calculated positions (Å). Atoms in the order of the SMILES, hydrogens last

COOCCC(=O)OC

19
COOCCC(=O)OC
C 0.56 -2.38 0.14
O 0.16 -1.30 0.97
O 1.40 -0.70 1.44
C 1.19 0.69 1.36
C 1.15 1.21 -0.06
C -0.07 0.78 -0.82
O -0.08 0.10 -1.82
O -1.19 1.27 -0.25
C -2.40 0.84 -0.87
H -0.37 -2.86 -0.16
H 1.09 -2.01 -0.74
H 1.18 -3.08 0.69
H 2.05 1.11 1.89
H 0.28 0.95 1.90
H 1.15 2.30 -0.03
H 2.03 0.87 -0.61
H -2.49 -0.25 -0.81
H -2.43 1.14 -1.91
H -3.20 1.31 -0.31

Bonds of each atom but hydrogen, with their lengths:
C1: O2 1.42, H10 1.09, H11 1.09, H12 1.08
O2: C1 1.42, O3 1.46
O3: O2 1.46, C4 1.41
C4: O3 1.41, C5 1.51, H13 1.09, H14 1.09
C5: C4 1.51, C6 1.50, H15 1.09, H16 1.09
C6: C5 1.50, O7 1.21, O8 1.35
O7: C6 1.21
O8: C6 1.35, C9 1.43
C9: O8 1.43, H17 1.10, H18 1.08, H19 1.08

Double bond: C6=O7